**Bond dissociation enthalpies, computed (isolated molecules, 298.15 K, from a machine-learned potential, ±0.5 kcal/mol)**

NCC(C(=O)O)C(=O)O

| bond | radicals formed | bond dissociation enthalpy (kcal/mol) |
| --- | --- | --- |
| C-C | [CH2]N + O=C(O)[CH]C(=O)O | 79.1 |
| C-C | NC[CH]C(=O)O + O=[C]O | 87.1 |
| C-H | NC[C](C(=O)O)C(=O)O + hydrogen atom, [H] | 89.9 |
| C-N | amino radical, [NH2] + [CH2]C(C(=O)O)C(=O)O | 91.0 |
| C-H | N[CH]C(C(=O)O)C(=O)O + hydrogen atom, [H] | 95.8 |
| N-H | [NH]CC(C(=O)O)C(=O)O + hydrogen atom, [H] | 102.2 |
| O-H | NCC(C([O])=O)C(=O)O + hydrogen atom, [H] | 110.1 |
| C-O | NCC([C]=O)C(=O)O + hydroxyl radical, [OH] | 111.5 |

O=C(O)C(Cl)C(=O)O

| bond | radicals formed | bond dissociation enthalpy (kcal/mol) |
| --- | --- | --- |
| C-Cl | O=C(O)[CH]C(=O)O + chlorine atom, [Cl] | 68.0 |
| C-C | O=[C]O + O=C(O)[CH]Cl | 76.3 |
| C-H | O=C(O)[C](Cl)C(=O)O + hydrogen atom, [H] | 86.6 |
| C-O | O=[C]C(Cl)C(=O)O + hydroxyl radical, [OH] | 107.8 |
| O-H | [O]C(=O)C(Cl)C(=O)O + hydrogen atom, [H] | 110.4 |

CC1=CC(=O)C=CC1=O

| bond | radicals formed | bond dissociation enthalpy (kcal/mol) |
| --- | --- | --- |
| C-H | [CH2]C1=CC(=O)C=CC1=O + hydrogen atom, [H] | 87.1 |
| C-C | methyl radical, [CH3] + O=C1[C]=CC(=O)C=C1 | 106.2 |
| C-H | CC1=CC(=O)C=[C]C1=O + hydrogen atom, [H] | 112.9 |
| C-H | CC1=[C]C(=O)C=CC1=O + hydrogen atom, [H] | 113.0 |
| C-H | CC1=CC(=O)[C]=CC1=O + hydrogen atom, [H] | 113.0 |

NC1=CC(=O)C=CC1=O

| bond | radicals formed | bond dissociation enthalpy (kcal/mol) |
| --- | --- | --- |
| N-H | [NH]C1=CC(=O)C=CC1=O + hydrogen atom, [H] | 94.4 |
| C-N | amino radical, [NH2] + O=C1[C]=CC(=O)C=C1 | 111.9 |
| C-H | NC1=CC(=O)C=[C]C1=O + hydrogen atom, [H] | 113.2 |
| C-H | NC1=CC(=O)[C]=CC1=O + hydrogen atom, [H] | 113.3 |
| C-H | NC1=[C]C(=O)C=CC1=O + hydrogen atom, [H] | 114.7 |

C#CC1C=CC=CC1=O

| bond | radicals formed | bond dissociation enthalpy (kcal/mol) |
| --- | --- | --- |
| C-H | C#C[C]1C=CC=CC1=O + hydrogen atom, [H] | 62.3 |
| C-C | [C]#C + O=C1[CH]C=CC=C1 | 89.4 |
| C-H | C#CC1C=C[C]=CC1=O + hydrogen atom, [H] | 110.4 |
| C-H | C#CC1[C]=CC=CC1=O + hydrogen atom, [H] | 111.3 |
| C-H | C#CC1C=[C]C=CC1=O + hydrogen atom, [H] | 112.4 |
| C-H | C#CC1C=CC=[C]C1=O + hydrogen atom, [H] | 114.0 |
| C-H | [C]#CC1C=CC=CC1=O + hydrogen atom, [H] | 133.6 |